**Reaction thermochemistry, calculated (isolated molecules, 298.15 K, ±0.8 kcal/mol)**

| reaction | type | ΔH (kcal/mol) | ΔG (kcal/mol) |
| --- | --- | --- | --- |
| O=C(C=C(O)Br)CCc1ccccc1 + NO ⇌ ON=C(C=C(O)Br)CCc1ccccc1 + O | oxime formation | -6.3 | -5.4 |
| O=C(C=C(O)Br)CCc1ccccc1 + ClCl ⇌ O=C(C=C(O)Br)CCc1ccc(Cl)cc1 + Cl | chlorination of the aromatic ring | -29.4 | -28.7 |
| O=C(C=C(O)Br)CCc1ccccc1 + Cl ⇌ O=C(C=C(O)Cl)CCc1ccccc1 + Br | exchange of bromine for chlorine | 0.6 | -0.2 |
| O=C(C=C(O)Br)CCc1ccccc1 + BrBr ⇌ O=C(CCc1ccccc1)C(Br)C(O)(Br)Br | addition of bromine to the C=C bond | -11.7 | -0.5 |
| O=C(C=C(O)Br)CCc1ccccc1 + [H][H] ⇌ OC(Br)=CC(O)CCc1ccccc1 | hydrogenation of the C=O bond | -4.0 | 4.1 |
| O=C(C=C(O)Br)CCc1ccccc1 + Br ⇌ O=C(CCc1ccccc1)CC(O)(Br)Br | addition of hydrogen bromide to the C=C bond | -4.1 | 6.3 |
| O=C(C=C(O)Br)CCc1ccccc1 + O[N+](=O)[O-] ⇌ O=C(C=C(O)Br)CCc1cccc([N+](=O)[O-])c1 + O | nitration of the aromatic ring with nitric acid | -19.8 | -18.7 |
| O=C(C=C(O)Br)Cc1ccco1 + O[N+](=O)[O-] ⇌ O=C(C=C(O)Br)Cc1ccc([N+](=O)[O-])o1 + O | nitration of the aromatic ring with nitric acid | -24.8 | -22.9 |
| O=C(C=C(O)Br)Cc1ccco1 + C ⇌ CC(=O)C=C(O)Br + Cc1ccco1 | exchange of groups with methane | 1.2 | -1.9 |
| O=C(C=C(O)Br)Cc1ccco1 + C ⇌ C=C(O)Br + CC(=O)Cc1ccco1 | exchange of groups with methane | 15.6 | 11.3 |
| O=C(C=C(O)Br)Cc1ccco1 + [H][H] ⇌ O=C(Cc1ccco1)CC(O)Br | hydrogenation of the C=C bond | -20.8 | -12.3 |
| O=C(C=C(O)Br)Cc1ccco1 + Br ⇌ O=C(Cc1ccco1)CC(O)(Br)Br | addition of hydrogen bromide to the C=C bond | -4.3 | 6.5 |
| O=C(C=C(O)Br)Cc1ccco1 + O[N+](=O)[O-] ⇌ O=C(C=C(O)Br)Cc1occc1[N+](=O)[O-] + O | nitration of the aromatic ring with nitric acid | -27.7 | -25.8 |
| O=C(C=C(O)Br)Cc1ccco1 + O ⇌ O=C(Cc1ccco1)C(O)C(O)Br | addition of water to the C=C bond | -0.5 | 11.3 |
| O=C(C=C(O)Br)Cc1ccco1 + [H][H] ⇌ OC(Br)=CC(O)Cc1ccco1 | hydrogenation of the C=O bond | -4.0 | 4.2 |
| O=C(C=C(O)C(F)(F)F)CCCO + [H][H] ⇌ O=C(CCCO)CC(O)C(F)(F)F | hydrogenation of the C=C bond | -20.7 | -11.9 |
| O=C(C=C(O)C(F)(F)F)CCCO + NO ⇌ OCCCC(C=C(O)C(F)(F)F)=NO + O | oxime formation | -4.8 | -3.6 |
| O=C(C=C(O)C(F)(F)F)CCCO + [H][H] ⇌ OCCCC(O)C=C(O)C(F)(F)F | hydrogenation of the C=O bond | -9.1 | -0.1 |
| O=C(C=C(O)C(F)(F)F)CCCO + C=CC=C ⇌ O=C(CCCO)C1CC=CCC1(O)C(F)(F)F | Diels-Alder reaction with 1,3-butadiene | -33.4 | -18.7 |
| O=C(C=C(O)C(F)(F)F)CCCO ⇌ C=CCC(=O)C=C(O)C(F)(F)F + O | loss of water | 10.2 | -1.7 |
| O=C(C=C(O)C(F)(F)F)CCCO + BrBr ⇌ O=C(CCCO)C(Br)C(O)(Br)C(F)(F)F | addition of bromine to the C=C bond | -12.3 | -1.3 |
| O=C(C=C(O)C(F)(F)F)CCCO + ClCl ⇌ O=C(C=C(O)C(F)(F)F)CC(Cl)CO + Cl | chlorination of a saturated carbon | -30.8 | -30.2 |
| O=C(C=C(O)C(F)(F)F)CCCO + Br ⇌ O=C(CCCO)C(Br)C(O)C(F)(F)F | addition of hydrogen bromide to the C=C bond | -3.0 | 8.0 |